Conformers, computed (gas phase, atoms numbered as in the SMILES, hydrogens last, ±0.004 eV):

O=C(O)[C@@H]1CCO1:

| conformer | shape | ΔE (eV) |
| --- | --- | --- |
| 1 | O1-C2-O3-H8 179°; O1-C2-C4-C5 -73°; hydrogen bond O3-H···O7 1.93 Å | 0.000 |
| 2 | O1-C2-O3-H8 -1°; O1-C2-C4-C5 83° | 0.084 |
| 3 | O1-C2-O3-H8 -1°; O1-C2-C4-C5 -103° | 0.087 |

CC#CC(=O)CCC(=O)SC:

| conformer | shape | ΔE (eV) |
| --- | --- | --- |
| 1 | C3-C4-C6-C7 176°; C4-C6-C7-C8 -67°; C6-C7-C8-O9 -24°; C7-C8-S10-C11 177° | 0.000 |
| 2 | C3-C4-C6-C7 -177°; C4-C6-C7-C8 68°; C6-C7-C8-O9 23°; C7-C8-S10-C11 -177° | 0.000 |
| 3 | C3-C4-C6-C7 -176°; C4-C6-C7-C8 68°; C6-C7-C8-O9 23°; C7-C8-S10-C11 -177° | 0.000 |
| 4 | C3-C4-C6-C7 -176°; C4-C6-C7-C8 -171°; C6-C7-C8-O9 40°; C7-C8-S10-C11 -177° | 0.028 |
| 5 | C3-C4-C6-C7 179°; C4-C6-C7-C8 179°; C6-C7-C8-O9 -1°; C7-C8-S10-C11 180° | 0.032 |

O=C[C@@H](CCc1ccccc1)c1ccc(F)cc1:

| conformer | shape | ΔE (eV) |
| --- | --- | --- |
| 1 | O1-C2-C3-C4 -4°; C2-C3-C4-C5 -177°; C3-C4-C5-C6 58°; C4-C5-C6-C7 -118°; C2-C3-C12-C13 115° | 0.000 |
| 2 | O1-C2-C3-C4 -11°; C2-C3-C4-C5 -67°; C3-C4-C5-C6 -58°; C4-C5-C6-C7 113°; C2-C3-C12-C13 124° | 0.028 |
| 3 | O1-C2-C3-C4 103°; C2-C3-C4-C5 179°; C3-C4-C5-C6 57°; C4-C5-C6-C7 -113°; C2-C3-C12-C13 107° | 0.055 |
| 4 | O1-C2-C3-C4 -12°; C2-C3-C4-C5 -70°; C3-C4-C5-C6 178°; C4-C5-C6-C7 88°; C2-C3-C12-C13 -59° | 0.060 |
| 5 | O1-C2-C3-C4 110°; C2-C3-C4-C5 -67°; C3-C4-C5-C6 -64°; C4-C5-C6-C7 -77°; C2-C3-C12-C13 -69° | 0.068 |

COC(=O)[C@@H]1CCN([N+](=O)[O-])C(=O)C1:

| conformer | shape | ΔE (eV) |
| --- | --- | --- |
| 1 | C1-O2-C3-O4 -1°; O2-C3-C5-C6 -83°; C7-N8-N9-O10 163° | 0.000 |
| 2 | C1-O2-C3-O4 0°; O2-C3-C5-C6 -87°; C7-N8-N9-O10 -14° | 0.000 |
| 3 | C1-O2-C3-O4 0°; O2-C3-C5-C6 -179°; C7-N8-N9-O10 14° | 0.008 |
| 4 | C1-O2-C3-O4 1°; O2-C3-C5-C6 172°; C7-N8-N9-O10 -13° | 0.020 |
| 5 | C1-O2-C3-O4 0°; O2-C3-C5-C6 64°; C7-N8-N9-O10 13° | 0.041 |